Isomers of C13H22N2O4SSi, computed (isolated molecules, 298.15 K, ±0.013 eV):

isomer,enthalpy above the lowest of these (eV)
CCO[C@]1([Si](C)(C)C)CCC[C@H]1Oc1cnsc1[N+](=O)[O-],0.000
CCO[C@]1([Si](C)(C)C)CCC[C@@H]1Oc1cnsc1[N+](=O)[O-],0.079